**Bonds broken and formed (computed, gas phase, 298.15 K, bond dissociation enthalpies in kcal/mol, ±0.6 kcal/mol)**

NC(=O)CCC(=O)[SiH3] + water, O → O=C(O)CCC(=O)[SiH3] + ammonia, N: ΔH 1.4 kcal/mol
  broken: C-N in NC(=O)CCC(=O)[SiH3] 100.4, O-H in water, O 118.6
  formed: C-O in O=C(O)CCC(=O)[SiH3] 110.4, N-H in ammonia, N 107.2

O=C(Oc1ccccc1)c1cocn1 + chlorine, ClCl → hydrogen chloride, Cl + O=C(Oc1ccccc1Cl)c1cocn1: ΔH -28.1 kcal/mol
  broken: H-C in O=C(Oc1ccccc1)c1cocn1 114.2, Cl-Cl in chlorine, ClCl 57.8
  formed: H-Cl in hydrogen chloride, Cl 103.0, C-Cl in O=C(Oc1ccccc1Cl)c1cocn1 97.1

CS(=O)(=O)c1cccc(OCC(=O)O)c1 + methane, C → acetic acid, CC(=O)O + COc1cccc(S(C)(=O)=O)c1: ΔH 0.6 kcal/mol
  broken: C-C in CS(=O)(=O)c1cccc(OCC(=O)O)c1 88.0, C-H in methane, C 104.7
  formed: C-C in acetic acid, CC(=O)O 93.8, C-H in COc1cccc(S(C)(=O)=O)c1 98.3

CC(=O)c1cccc(OCc2ccccc2)c1 + hydrogen peroxide, OO → phenol, Oc1ccccc1 + CC(=O)c1cccc(OCO)c1: ΔH -58.3 kcal/mol
  broken: C-C in CC(=O)c1cccc(OCc2ccccc2)c1 100.9, O-O in hydrogen peroxide, OO 50.1
  formed: C-O in phenol, Oc1ccccc1 111.3, C-O in CC(=O)c1cccc(OCO)c1 98.0